# Conformers, calculated (gas phase, atoms numbered as in the SMILES, hydrogens last, machine-learned potential, ±0.004 eV)

## C=C[C@@H]1CCC[C@@H](S)C1

conformer: shape | relative energy (eV)
1: C1-C2-C3-C4 -119°; C6-C7-S8-H21 -176°; C2 on C3 equatorial; S8 on C7 axial | 0.000
2: C1-C2-C3-C4 -119°; C6-C7-S8-H21 -62°; C2 on C3 equatorial; S8 on C7 axial | 0.000
3: C1-C2-C3-C4 -120°; C6-C7-S8-H21 63°; C2 on C3 equatorial; S8 on C7 axial | 0.004
4: C1-C2-C3-C4 4°; C6-C7-S8-H21 -62°; C2 on C3 equatorial; S8 on C7 axial | 0.014
5: C1-C2-C3-C4 -122°; C6-C7-S8-H21 62° | 0.225

## C=C[C@@H]1CCC[C@H](S)C1

1: C1-C2-C3-C4 -119°; C6-C7-S8-H21 -63°; C2 on C3 equatorial; S8 on C7 equatorial | 0.000
2: C1-C2-C3-C4 -118°; C6-C7-S8-H21 60°; C2 on C3 equatorial; S8 on C7 equatorial | 0.010
3: C1-C2-C3-C4 4°; C6-C7-S8-H21 -63°; C2 on C3 equatorial; S8 on C7 equatorial | 0.014
4: C1-C2-C3-C4 121°; C6-C7-S8-H21 -63°; C2 on C3 equatorial; S8 on C7 equatorial | 0.014
5: C1-C2-C3-C4 -116°; C6-C7-S8-H21 64° | 0.264

## C=C[C@@H]1CCC[C@@H](c2ccccc2)C1

1: C1-C2-C3-C4 136°; C6-C7-C8-C9 61°; C2 on C3 axial; C8 on C7 equatorial | 0.000
2: C1-C2-C3-C4 -10°; C6-C7-C8-C9 -118°; C2 on C3 axial; C8 on C7 equatorial | 0.004
3: C1-C2-C3-C4 -120°; C6-C7-C8-C9 176°; C2 on C3 equatorial; C8 on C7 axial | 0.041
4: C1-C2-C3-C4 2°; C6-C7-C8-C9 -179°; C2 on C3 equatorial; C8 on C7 axial | 0.054
5: C1-C2-C3-C4 122°; C6-C7-C8-C9 178°; C2 on C3 equatorial; C8 on C7 axial | 0.058